Conformers of c1coc(CCCc2cccc3ccccc23)c1 (computed, isolated molecules, atoms numbered as in the SMILES, hydrogens last, ±0.1 kcal/mol)

| conformer | shape | ΔE (kcal/mol) |
| --- | --- | --- |
| 1 | O3-C4-C5-C6 -54°; C4-C5-C6-C7 -60°; C5-C6-C7-C8 -62°; C6-C7-C8-C9 104° | 0.00 |
| 2 | O3-C4-C5-C6 60°; C4-C5-C6-C7 63°; C5-C6-C7-C8 -172°; C6-C7-C8-C9 -102° | 0.05 |
| 3 | O3-C4-C5-C6 -61°; C4-C5-C6-C7 -61°; C5-C6-C7-C8 -178°; C6-C7-C8-C9 -101° | 0.77 |
| 4 | O3-C4-C5-C6 64°; C4-C5-C6-C7 -175°; C5-C6-C7-C8 -61°; C6-C7-C8-C9 102° | 0.91 |
| 5 | O3-C4-C5-C6 -93°; C4-C5-C6-C7 66°; C5-C6-C7-C8 69°; C6-C7-C8-C9 -102° | 0.95 |